Computed bond dissociation enthalpies (isolated molecules, 298.15 K, ±0.5 kcal/mol)

**COC(=S)CSC**

| bond | radicals formed | bond dissociation enthalpy (kcal/mol) |
| --- | --- | --- |
| C-H | [CH2]OC(=S)CSC + [H] | 99.4 |
| C-O | C[O] + CSC[C]=S | 96.0 |
| C-H | [CH2]SCC(=S)OC + [H] | 94.6 |
| C-C | CO[C]=S + [CH2]SC | 82.0 |
| C-H | COC(=S)[CH]SC + [H] | 80.7 |
| C-S | COC(=S)C[S] + [CH3] | 75.0 |
| C-S | [CH2]C(=S)OC + C[S] | 62.4 |
| C-O | [CH3] + CSCC([O])=S | 58.3 |

**O=CC1CCCC1**

| bond | radicals formed | bond dissociation enthalpy (kcal/mol) |
| --- | --- | --- |
| C-H | O=CC1C[CH]CC1 + [H] | 96.9 |
| C-H | O=CC1[CH]CCC1 + [H] | 96.8 |
| C-H | O=[C]C1CCCC1 + [H] | 89.3 |
| C-H | O=C[C]1CCCC1 + [H] | 85.6 |
| C-C | [CH]=O + [CH]1CCCC1 | 80.6 |

**CC(C)C1CC(S)CO1**

| bond | radicals formed | bond dissociation enthalpy (kcal/mol) |
| --- | --- | --- |
| C-H | [CH2]C(C)C1CC(S)CO1 + [H] | 101.9 |
| C-H | C[C](C)C1CC(S)CO1 + [H] | 97.7 |
| C-H | CC(C)C1[CH]C(S)CO1 + [H] | 96.8 |
| C-H | CC(C)[C]1CC(S)CO1 + [H] | 93.5 |
| C-H | CC(C)C1C[C](S)CO1 + [H] | 92.6 |
| C-H | CC(C)C1CC(S)[CH]O1 + [H] | 91.8 |
| C-C | [CH3] + C[CH]C1CC(S)CO1 | 89.5 |
| S-H | CC(C)C1CC([S])CO1 + [H] | 87.7 |
| C-C | C[CH]C + SC1C[CH]OC1 | 84.3 |
| C-S | CC(C)C1C[CH]CO1 + [SH] | 72.5 |

**C=CC(CF)S(C)=O**

| bond | radicals formed | bond dissociation enthalpy (kcal/mol) |
| --- | --- | --- |
| C-H | [CH]=CC(CF)S(C)=O + [H] | 111.3 |
| C-F | [CH2]C(C=C)S(C)=O + [F] | 110.5 |
| C-H | C=[C]C(CF)S(C)=O + [H] | 109.6 |
| C-H | [CH2]S(=O)C(C=C)CF + [H] | 101.3 |
| C-C | [CH]=C + CS(=O)[CH]CF | 100.4 |
| C-H | C=CC([CH]F)S(C)=O + [H] | 98.6 |
| C-H | C=C[C](CF)S(C)=O + [H] | 85.2 |
| C-C | C=C[CH]S(C)=O + [CH2]F | 76.5 |
| C-S | C=CC(CF)[S]=O + [CH3] | 54.8 |
| C-S | C=C[CH]CF + C[S]=O | 39.4 |

**NCC(O)CC1CC1**

| bond | radicals formed | bond dissociation enthalpy (kcal/mol) |
| --- | --- | --- |
| C-H | NCC(O)CC1[CH]C1 + [H] | 108.9 |
| O-H | NCC([O])CC1CC1 + [H] | 107.8 |
| C-H | NCC(O)C[C]1CC1 + [H] | 106.0 |
| N-H | [NH]CC(O)CC1CC1 + [H] | 100.3 |
| C-C | [CH2]C(O)CN + [CH]1CC1 | 99.4 |
| C-O | NC[CH]CC1CC1 + [OH] | 99.0 |
| C-H | NCC(O)[CH]C1CC1 + [H] | 98.5 |
| C-H | NC[C](O)CC1CC1 + [H] | 93.5 |
| C-H | N[CH]C(O)CC1CC1 + [H] | 93.5 |
| C-N | [NH2] + [CH2]C(O)CC1CC1 | 88.7 |
| C-C | NC[CH]O + [CH2]C1CC1 | 83.0 |
| C-C | [CH2]N + O[CH]CC1CC1 | 81.4 |

**C#CCOC(=O)OCC**

| bond | radicals formed | bond dissociation enthalpy (kcal/mol) |
| --- | --- | --- |
| C-H | [C]#CCOC(=O)OCC + [H] | 133.6 |
| C-C | [C]#C + [CH2]OC(=O)OCC | 121.0 |
| C-H | C#CCOC(=O)OC[CH2] + [H] | 103.1 |
| C-O | C#CCO[C]=O + CC[O] | 102.8 |
| C-O | C#CC[O] + CCO[C]=O | 101.7 |
| C-H | C#CCOC(=O)O[CH]C + [H] | 98.3 |
| C-C | C#CCOC(=O)O[CH2] + [CH3] | 91.1 |
| C-O | C#CCOC([O])=O + [CH2]C | 90.6 |
| C-H | C#C[CH]OC(=O)OCC + [H] | 87.5 |
| C-O | C#C[CH2] + CCOC([O])=O | 74.4 |